## Computed bond lengths and angles (gas phase, atoms numbered as in the SMILES, hydrogens last)

### C#C[C@H]1[C@H](CO)CCCC[C@]1(N)OC(=O)c1ccccc1

bond	length (Å)
C1#C2	1.206
C2-C3	1.469
C3-C4	1.545
C4-C5	1.528
C5-O6	1.420
C4-C7	1.534
C7-C8	1.527
C8-C9	1.528
C9-C10	1.528
C10-C11	1.529
C11-N12	1.418
C11-O13	1.491
O13-C14	1.334
C14=O15	1.212
C14-C16	1.490
C16:C17	1.394
C17:C18	1.388
C18:C19	1.392
C19:C20	1.391
C20:C21	1.390
C11-C3	1.546
C21:C16	1.394

angle	value (degrees)
C1-C2-C3	178.4
C2-C3-C4	112.9
C2-C3-C11	108.4
C4-C3-C11	114.5
C3-C4-C5	110.4
C3-C4-C7	111.0
C5-C4-C7	109.2
C4-C5-O6	111.9
C4-C7-C8	115.5
C7-C8-C9	114.5
C8-C9-C10	114.4
C9-C10-C11	114.5
C10-C11-N12	111.1
C10-C11-O13	106.3

### C#C[C@H]1[C@H](CO)CCCC[C@@]1(N)OC(=O)c1ccccc1

bond	length (Å)
C1#C2	1.207
C2-C3	1.469
C3-C4	1.548
C4-C5	1.531
C5-O6	1.414
C4-C7	1.537
C7-C8	1.529
C8-C9	1.530
C9-C10	1.527
C10-C11	1.532
C11-N12	1.424
C11-O13	1.475
O13-C14	1.336
C14=O15	1.211
C14-C16	1.489
C16:C17	1.395
C17:C18	1.390
C18:C19	1.391
C19:C20	1.392
C20:C21	1.388
C11-C3	1.544
C21:C16	1.394

angle	value (degrees)
C1-C2-C3	177.5
C2-C3-C4	113.7
C2-C3-C11	108.6
C4-C3-C11	114.6
C3-C4-C5	112.1
C3-C4-C7	109.7
C5-C4-C7	110.3
C4-C5-O6	113.7
C4-C7-C8	114.8
C7-C8-C9	114.6
C8-C9-C10	114.7
C9-C10-C11	115.8
C10-C11-N12	108.7
C10-C11-O13	110.0

### C#C[C@H]1[C@@H](CO)CCCC[C@]1(N)OC(=O)c1ccccc1

bond	length (Å)
C1#C2	1.206
C2-C3	1.465
C3-C4	1.550
C4-C5	1.528
C5-O6	1.412
C4-C7	1.541
C7-C8	1.525
C8-C9	1.547
C9-C10	1.527
C10-C11	1.522
C11-N12	1.432
C11-O13	1.479
O13-C14	1.337
C14=O15	1.211
C14-C16	1.489
C16:C17	1.395
C17:C18	1.389
C18:C19	1.391
C19:C20	1.392
C20:C21	1.388
C11-C3	1.541
C21:C16	1.394

angle	value (degrees)
C1-C2-C3	178.8
C2-C3-C4	110.5
C2-C3-C11	110.1
C4-C3-C11	117.8
C3-C4-C5	115.0
C3-C4-C7	114.2
C5-C4-C7	110.9
C4-C5-O6	114.3
C4-C7-C8	114.9
C7-C8-C9	114.1
C8-C9-C10	115.7
C9-C10-C11	115.4
C10-C11-N12	110.4
C10-C11-O13	109.0

### C#C[C@H]1[C@H](Cl)[C@H]2COC[C@]12OC(F)(F)F

bond	length (Å)
C1#C2	1.204
C2-C3	1.446
C3-C4	1.572
C4-Cl5	1.763
C4-C6	1.534
C6-C7	1.506
C7-O8	1.455
O8-C9	1.448
C9-C10	1.509
C10-O11	1.445
O11-C12	1.344
C12-F13	1.337
C12-F14	1.333
C12-F15	1.323
C10-C3	1.564
C10-C6	1.519

angle	value (degrees)
C1-C2-C3	177.8
C2-C3-C4	118.1
C2-C3-C10	120.8
C4-C3-C10	84.9
C3-C4-Cl5	117.0
C3-C4-C6	86.1
Cl5-C4-C6	117.7
C4-C6-C7	143.0
C4-C6-C10	87.8
C7-C6-C10	101.5
C6-C7-O8	100.0
C7-O8-C9	112.2
O8-C9-C10	102.3
C9-C10-O11	110.9